Isomers of C10H19NO, computed (gas phase, 298.15 K, machine-learned potential, ±0.2 kcal/mol):

{"isomer": "CC(C)C/C=C\\C(=O)CN(C)C", "relative_enthalpy_kcal_per_mol": 2.1}
{"isomer": "CC(C)C/C=C/C(=O)CN(C)C", "relative_enthalpy_kcal_per_mol": 0.0}